# Isomers (computed, isolated molecules, 298.15 K, machine-learned potential, ±0.6 kcal/mol)

## C8H8N2O

isomer                        enthalpy above the lowest of these (kcal/mol)
C#Cc1nccc(CCO)n1              4.2
C#C[C@@H](C)Oc1ccnnc1         34.7
c1cc(C2=NOCC2)ccn1            0.0
C=C(/C=N/O)c1ccccn1           9.0
c1cnc2c(n1)[C@H]1CCO[C@@H]21  0.1

## C10H18N4OS

isomer                                enthalpy above the lowest of these (kcal/mol)
CCOc1nnc(SC(C)(C)C)c(CN)n1            15.0
CCO[C@@]1(N)SCCN1[C@@H](C)c1c[nH]cn1  0.0

## C12H15NO

isomer                        enthalpy above the lowest of these (kcal/mol)
C#CC[C@@](N)(O)CCc1ccccc1     31.5
CCC[C@@](O)(C#N)Cc1ccccc1     1.2
C=CCC/C(=N\O)c1ccc(C)cc1      42.5
C#CCC[C@@](N)(O)c1ccc(C)cc1   30.9
CCC[C@@](O)(C#N)c1ccc(C)cc1   1.6
C#CC[C@@H](N)Cc1ccc(OC)cc1    46.3
CC#CC[C@@H](N)c1ccc(OC)cc1    43.7
CC(C)C[C@@H](O)c1ccc(C#N)cc1  0.3
C#CC[C@@](N)(O)Cc1ccc(C)cc1   28.5
Nc1ccc(CC(=O)C2CCC2)cc1       13.0
CC(C)[C@@](O)(C#N)Cc1ccccc1   0.0
C=CCC/C(Cc1ccccc1)=N\O        44.3